Isomers, calculated (gas phase, 298.15 K, ±1 kJ/mol):

**C6H10O4S**

{"isomer": "CS(=O)(=O)C[C@@H](C=O)[C@H]1CO1", "relative_enthalpy_kj_per_mol": 0.0}
{"isomer": "CS(=O)(=O)C[C@@H](C=O)[C@@H]1CO1", "relative_enthalpy_kj_per_mol": 6.3}

**C11H11N3O3**

{"isomer": "NC(=O)[C@@H]1C(=O)NC(=O)[C@H]1c1ccc(N)cc1", "relative_enthalpy_kj_per_mol": 0.0}
{"isomer": "NC(=O)[C@@H]1C(=O)NC(=O)[C@@H]1c1ccc(N)cc1", "relative_enthalpy_kj_per_mol": 13.2}